**Conformers, calculated (gas phase, atoms numbered as in the SMILES, hydrogens last, from a machine-learned potential, ±0.004 eV)**

C1C[C@@H]2C[C@@H]2[C@H](/N=N/[C@H]2CC[C@@H]3CCS[C@@H]3C2)C1

conformer: shape | energy above the lowest (eV)
1: C5-C6-N7-N8 118°; N7-N8-C9-C10 127° | 0.000
2: C5-C6-N7-N8 111°; N7-N8-C9-C10 124° | 0.013
3: C5-C6-N7-N8 122°; N7-N8-C9-C10 137° | 0.020
4: C5-C6-N7-N8 113°; N7-N8-C9-C10 130° | 0.052
5: C5-C6-N7-N8 101°; N7-N8-C9-C10 118° | 0.058

C1CC[C@@]2(CCS[C@@H]3CCC[C@@H]4C[C@@H]43)CCCO[C@H]2C1

1: C3-C4-C5-C6 -55°; C4-C5-C6-S7 -172°; C5-C6-S7-C8 63°; C6-S7-C8-C9 171° | 0.000
2: C3-C4-C5-C6 72°; C4-C5-C6-S7 -175°; C5-C6-S7-C8 -81°; C6-S7-C8-C9 -166° | 0.060
3: C3-C4-C5-C6 70°; C4-C5-C6-S7 -177°; C5-C6-S7-C8 67°; C6-S7-C8-C9 -102° | 0.069
4: C3-C4-C5-C6 62°; C4-C5-C6-S7 84°; C5-C6-S7-C8 95°; C6-S7-C8-C9 -66° | 0.092
5: C3-C4-C5-C6 -171°; C4-C5-C6-S7 174°; C5-C6-S7-C8 67°; C6-S7-C8-C9 174° | 0.148

C1CC[C@@]2(CCS[C@@H]3CCC[C@H]4C[C@@H]43)CCCO[C@H]2C1

1: C3-C4-C5-C6 73°; C4-C5-C6-S7 -173°; C5-C6-S7-C8 71°; C6-S7-C8-C9 -177° | 0.000
2: C3-C4-C5-C6 70°; C4-C5-C6-S7 -170°; C5-C6-S7-C8 -63°; C6-S7-C8-C9 -54° | 0.013
3: C3-C4-C5-C6 55°; C4-C5-C6-S7 91°; C5-C6-S7-C8 179°; C6-S7-C8-C9 -170° | 0.051
4: C3-C4-C5-C6 -70°; C4-C5-C6-S7 178°; C5-C6-S7-C8 -174°; C6-S7-C8-C9 -173° | 0.054
5: C3-C4-C5-C6 -52°; C4-C5-C6-S7 174°; C5-C6-S7-C8 179°; C6-S7-C8-C9 -175° | 0.057